Calculated forces (±0.009 eV/Å), one bond to hydrogen stretched or pressed. Atoms in the order of the SMILES, hydrogens last

molecule,bond,relaxed length (Å),length (Å),"force on H, away from its neighbour (eV/Å)",energy above the relaxed shape (eV)
C/N=C(\CSC)[C@H]1CO1,C1–H12,1.09,1.00,3.69,0.15
C=CC/C=C/N[C@H](C=C)SC,C11–H26,1.08,1.30,-4.02,0.54